## Conformers of FC(F)CSC[SiH3] (computed, gas phase, atoms numbered as in the SMILES, hydrogens last, from a machine-learned potential, ±0.4 kJ/mol)

conformer: shape | relative energy (kJ/mol)
1: F1-C2-C4-S5 -69°; C2-C4-S5-C6 81°; C4-S5-C6-Si7 -178° | 0.00
2: F1-C2-C4-S5 69°; C2-C4-S5-C6 -78°; C4-S5-C6-Si7 -170° | 0.11
3: F1-C2-C4-S5 -173°; C2-C4-S5-C6 -82°; C4-S5-C6-Si7 -77° | 0.99
4: F1-C2-C4-S5 69°; C2-C4-S5-C6 78°; C4-S5-C6-Si7 173° | 5.46
5: F1-C2-C4-S5 -174°; C2-C4-S5-C6 84°; C4-S5-C6-Si7 80° | 6.98